Conformers, calculated (isolated molecules, atoms numbered as in the SMILES, hydrogens last, ±0.1 kcal/mol)

C[C@@H]1[C@@H](C(=O)Nc2ncc[nH]2)OC[C@@]1(CO)N(C)C

| conformer | shape | ΔE (kcal/mol) |
| --- | --- | --- |
| 1 | C2-C3-C4-O5 -54°; C3-C4-N6-C7 180°; C4-N6-C7-N8 -180°; C13-C14-C15-O16 -58°; C14-C15-O16-H33 43°; hydrogen bond N11-H···O5 2.06 Å; hydrogen bond O16-H···O12 2.09 Å | 0.00 |
| 2 | C2-C3-C4-O5 -53°; C3-C4-N6-C7 -174°; C4-N6-C7-N8 170°; C13-C14-C15-O16 71°; C14-C15-O16-H33 -79°; hydrogen bond N11-H···O5 2.05 Å | 0.64 |
| 3 | C2-C3-C4-O5 -73°; C3-C4-N6-C7 -178°; C4-N6-C7-N8 -180°; C13-C14-C15-O16 -50°; C14-C15-O16-H33 -172°; hydrogen bond N11-H···O5 2.05 Å | 0.67 |
| 4 | C2-C3-C4-O5 -52°; C3-C4-N6-C7 -174°; C4-N6-C7-N8 170°; C13-C14-C15-O16 -38°; C14-C15-O16-H33 -178°; hydrogen bond N11-H···O5 2.05 Å | 0.95 |
| 5 | C2-C3-C4-O5 -59°; C3-C4-N6-C7 179°; C4-N6-C7-N8 -180°; C13-C14-C15-O16 175°; C14-C15-O16-H33 178°; hydrogen bond N11-H···O5 2.06 Å | 1.75 |

C[C@@H]1[C@@H](C(=O)Nc2ncc[nH]2)OC[C@]1(CO)N(C)C

| conformer | shape | ΔE (kcal/mol) |
| --- | --- | --- |
| 1 | C2-C3-C4-O5 -58°; C3-C4-N6-C7 -179°; C4-N6-C7-N8 176°; C13-C14-C15-O16 -64°; C14-C15-O16-H33 170°; hydrogen bond N11-H···O5 2.06 Å | 0.00 |
| 2 | C2-C3-C4-O5 -62°; C3-C4-N6-C7 -179°; C4-N6-C7-N8 -180°; C13-C14-C15-O16 -177°; C14-C15-O16-H33 28°; hydrogen bond N11-H···O5 2.06 Å; hydrogen bond O16-H···N17 2.17 Å | 0.30 |
| 3 | C2-C3-C4-O5 -51°; C3-C4-N6-C7 179°; C4-N6-C7-N8 179°; C13-C14-C15-O16 -72°; C14-C15-O16-H33 -37°; hydrogen bond N11-H···O5 2.06 Å; hydrogen bond O16-H···N17 2.10 Å | 1.23 |
| 4 | C2-C3-C4-O5 -66°; C3-C4-N6-C7 -178°; C4-N6-C7-N8 180°; C13-C14-C15-O16 -68°; C14-C15-O16-H33 78°; hydrogen bond N11-H···O5 2.06 Å | 2.82 |
| 5 | C2-C3-C4-O5 43°; C3-C4-N6-C7 -177°; C4-N6-C7-N8 180°; C13-C14-C15-O16 -69°; C14-C15-O16-H33 -29°; hydrogen bond N11-H···O5 2.06 Å; hydrogen bond O16-H···N17 2.14 Å | 4.84 |

C[C@@H]1[C@H](C(=O)Nc2ncc[nH]2)OC[C@@]1(CO)N(C)C

| conformer | shape | ΔE (kcal/mol) |
| --- | --- | --- |
| 1 | C2-C3-C4-O5 66°; C3-C4-N6-C7 -180°; C4-N6-C7-N8 179°; C13-C14-C15-O16 69°; C14-C15-O16-H33 34°; hydrogen bond N11-H···O5 2.07 Å; hydrogen bond O16-H···N17 2.09 Å | 0.00 |
| 2 | C2-C3-C4-O5 67°; C3-C4-N6-C7 178°; C4-N6-C7-N8 -178°; C13-C14-C15-O16 67°; C14-C15-O16-H33 -177°; hydrogen bond N11-H···O5 2.04 Å | 2.32 |
| 3 | C2-C3-C4-O5 66°; C3-C4-N6-C7 180°; C4-N6-C7-N8 -179°; C13-C14-C15-O16 -176°; C14-C15-O16-H33 -179°; hydrogen bond N11-H···O5 2.06 Å | 2.36 |
| 4 | C2-C3-C4-O5 66°; C3-C4-N6-C7 179°; C4-N6-C7-N8 -180°; C13-C14-C15-O16 -162°; C14-C15-O16-H33 -180°; hydrogen bond N11-H···O5 2.05 Å | 3.44 |
| 5 | C2-C3-C4-O5 70°; C3-C4-N6-C7 178°; C4-N6-C7-N8 -177°; C13-C14-C15-O16 46°; C14-C15-O16-H33 -166°; hydrogen bond N11-H···O5 2.06 Å | 4.25 |

C[C@@H]1[C@H](C(=O)Nc2ncc[nH]2)OC[C@]1(CO)N(C)C

| conformer | shape | ΔE (kcal/mol) |
| --- | --- | --- |
| 1 | C2-C3-C4-O5 68°; C3-C4-N6-C7 179°; C4-N6-C7-N8 -180°; C13-C14-C15-O16 158°; C14-C15-O16-H33 -177°; hydrogen bond N11-H···O5 2.06 Å | 0.00 |
| 2 | C2-C3-C4-O5 67°; C3-C4-N6-C7 179°; C4-N6-C7-N8 -180°; C13-C14-C15-O16 152°; C14-C15-O16-H33 75°; hydrogen bond N11-H···O5 2.05 Å | 0.41 |
| 3 | C2-C3-C4-O5 67°; C3-C4-N6-C7 -180°; C4-N6-C7-N8 180°; C13-C14-C15-O16 54°; C14-C15-O16-H33 -51°; hydrogen bond N11-H···O5 2.05 Å; hydrogen bond O16-H···O12 2.23 Å | 1.12 |
| 4 | C2-C3-C4-O5 68°; C3-C4-N6-C7 180°; C4-N6-C7-N8 -179°; C13-C14-C15-O16 -178°; C14-C15-O16-H33 30°; hydrogen bond N11-H···O5 2.06 Å; hydrogen bond O16-H···N17 2.21 Å | 1.65 |
| 5 | C2-C3-C4-O5 66°; C3-C4-N6-C7 -179°; C4-N6-C7-N8 179°; C13-C14-C15-O16 -47°; C14-C15-O16-H33 171°; hydrogen bond N11-H···O5 2.06 Å | 4.56 |

C[C@@H]1[C@H](C(=O)O)[C@@H](NCC(N)=O)[C@@H](Br)N1[Si](C)(C)[C@@H](C)C(F)(F)F

| conformer | shape | ΔE (kcal/mol) |
| --- | --- | --- |
| 1 | C2-C3-C4-O5 -102°; C3-C4-O6-H30 -180°; C3-C7-N8-C9 -175°; C7-N8-C9-C10 76°; N8-C9-C10-N11 20° | 0.00 |
| 2 | C2-C3-C4-O5 -104°; C3-C4-O6-H30 -179°; C3-C7-N8-C9 -173°; C7-N8-C9-C10 78°; N8-C9-C10-N11 16°; hydrogen bond N11-H···O5 2.22 Å | 0.41 |
| 3 | C2-C3-C4-O5 -100°; C3-C4-O6-H30 -180°; C3-C7-N8-C9 -75°; C7-N8-C9-C10 83°; N8-C9-C10-N11 -176° | 3.56 |
| 4 | C2-C3-C4-O5 -115°; C3-C4-O6-H30 179°; C3-C7-N8-C9 -180°; C7-N8-C9-C10 -164°; N8-C9-C10-N11 22° | 5.55 |
| 5 | C2-C3-C4-O5 -100°; C3-C4-O6-H30 -179°; C3-C7-N8-C9 -98°; C7-N8-C9-C10 -54°; N8-C9-C10-N11 129° | 6.62 |

C[C@@H]1[C@H](C(=O)O)[C@@H](NCC(N)=O)[C@@H](Br)N1[Si](C)(C)[C@H](C)C(F)(F)F

| conformer | shape | ΔE (kcal/mol) |
| --- | --- | --- |
| 1 | C2-C3-C4-O5 36°; C3-C4-O6-H30 1°; C3-C7-N8-C9 -176°; C7-N8-C9-C10 73°; N8-C9-C10-N11 -177°; hydrogen bond O6-H···N8 1.91 Å | 0.00 |
| 2 | C2-C3-C4-O5 -118°; C3-C4-O6-H30 179°; C3-C7-N8-C9 -180°; C7-N8-C9-C10 -166°; N8-C9-C10-N11 21° | 0.62 |
| 3 | C2-C3-C4-O5 91°; C3-C4-O6-H30 179°; C3-C7-N8-C9 -69°; C7-N8-C9-C10 -163°; N8-C9-C10-N11 15° | 0.79 |
| 4 | C2-C3-C4-O5 57°; C3-C4-O6-H30 -179°; C3-C7-N8-C9 180°; C7-N8-C9-C10 -166°; N8-C9-C10-N11 23° | 1.39 |
| 5 | C2-C3-C4-O5 -89°; C3-C4-O6-H30 -179°; C3-C7-N8-C9 -175°; C7-N8-C9-C10 -169°; N8-C9-C10-N11 -155° | 3.01 |